**Calculated enthalpies of isomers (isolated molecules, 298.15 K)**

C7H7N3 (±0.2 kcal/mol)

{"isomer": "N#CC/C=C/C=N/CC#N", "relative_enthalpy_kcal_per_mol": 0.0}
{"isomer": "N#CC/C=C\\C=N\\CC#N", "relative_enthalpy_kcal_per_mol": 2.6}
{"isomer": "N#CC/C=C/C=N\\CC#N", "relative_enthalpy_kcal_per_mol": 2.7}
{"isomer": "N#CC/C=C\\C=N/CC#N", "relative_enthalpy_kcal_per_mol": 5.8}

C3H7NOS (±0.16 kcal/mol)

{"isomer": "C[S@@](=O)/C=C\\N", "relative_enthalpy_kcal_per_mol": 0.0}
{"isomer": "C[S@@](=O)/C=C/N", "relative_enthalpy_kcal_per_mol": 2.8}

C9H16BNO2 (±0.2 kcal/mol)

{"isomer": "C=C[C@@H](N/C=C\\B(O)O)C1CCC1", "relative_enthalpy_kcal_per_mol": 0.0}
{"isomer": "C=C[C@@H](N/C=C/B(O)O)C1CCC1", "relative_enthalpy_kcal_per_mol": 2.0}

C8H11NO3 (±0.5 kcal/mol)

{"isomer": "CC(=O)CC[C@@H](CC#N)C(=O)O", "relative_enthalpy_kcal_per_mol": 0.0}
{"isomer": "C=C[C@@H]1C[C@@H](NC(C)=O)OC1=O", "relative_enthalpy_kcal_per_mol": 5.6}
{"isomer": "CC(=O)N/C=C\\C=C\\CC(=O)O", "relative_enthalpy_kcal_per_mol": 6.0}
{"isomer": "C=CCC(=O)CC(=O)NC(C)=O", "relative_enthalpy_kcal_per_mol": 8.0}
{"isomer": "C=C(C)[C@@H]1C(=O)NC(=O)[C@H]1OC", "relative_enthalpy_kcal_per_mol": 14.7}
{"isomer": "NCC[C@@H](C(=O)O)c1ccco1", "relative_enthalpy_kcal_per_mol": 14.9}
{"isomer": "C=C(C)COC(=O)/C=C/C(N)=O", "relative_enthalpy_kcal_per_mol": 17.0}
{"isomer": "C=C(C)/C=N/C(=O)COC(C)=O", "relative_enthalpy_kcal_per_mol": 21.5}
{"isomer": "C=CCC[C@@](O)(C#N)OC(C)=O", "relative_enthalpy_kcal_per_mol": 23.1}
{"isomer": "COC(=O)c1ccc(N(C)C)o1", "relative_enthalpy_kcal_per_mol": 29.4}
{"isomer": "CC#CCN(C=O)CCC(=O)O", "relative_enthalpy_kcal_per_mol": 32.6}
{"isomer": "COCC(=O)CCC(=O)CC#N", "relative_enthalpy_kcal_per_mol": 33.5}

C7H9F3N2 (±0.5 kcal/mol)

{"isomer": "CC(C)c1nc(C(F)(F)F)c[nH]1", "relative_enthalpy_kcal_per_mol": 0.0}
{"isomer": "CC(C)c1c[nH]c(C(F)(F)F)n1", "relative_enthalpy_kcal_per_mol": 3.6}
{"isomer": "CC(C)n1cnc(C(F)(F)F)c1", "relative_enthalpy_kcal_per_mol": 5.2}
{"isomer": "N#C[C@@H]1CCCCN1C(F)(F)F", "relative_enthalpy_kcal_per_mol": 10.7}
{"isomer": "C[C@@H]1[C@H](C#N)NC[C@H]1C(F)(F)F", "relative_enthalpy_kcal_per_mol": 12.2}
{"isomer": "CC(C)c1cc(C(F)(F)F)n[nH]1", "relative_enthalpy_kcal_per_mol": 14.3}
{"isomer": "CC(C)c1cc(C(F)(F)F)[nH]n1", "relative_enthalpy_kcal_per_mol": 15.2}

C10H14N8O6 (±0.3 kcal/mol)

{"isomer": "NC(=O)[C@@]1([N+](=O)[O-])C[C@@](CC(=O)c2nnc[nH]2)([N+](=O)[O-])CN[C@@H]1N", "relative_enthalpy_kcal_per_mol": 0.0}
{"isomer": "NC(=O)[C@@]1([N+](=O)[O-])C[C@](CC(=O)c2nnc[nH]2)([N+](=O)[O-])CN[C@H]1N", "relative_enthalpy_kcal_per_mol": 1.9}
{"isomer": "NC(=O)[C@@]1([N+](=O)[O-])C[C@@](CC(=O)c2nnc[nH]2)([N+](=O)[O-])CN[C@H]1N", "relative_enthalpy_kcal_per_mol": 2.5}
{"isomer": "NC(=O)[C@@]1([N+](=O)[O-])C[C@](CC(=O)c2nnc[nH]2)([N+](=O)[O-])CN[C@@H]1N", "relative_enthalpy_kcal_per_mol": 3.1}

C7H14F2N2O2S (±0.2 kcal/mol)

{"isomer": "NC[C@@H]1CC[C@H](S(=O)(=O)NC(F)F)C1", "relative_enthalpy_kcal_per_mol": 0.0}
{"isomer": "NC[C@@H]1CC[C@@H](S(=O)(=O)NC(F)F)C1", "relative_enthalpy_kcal_per_mol": 0.1}

C7H14OSi (±0.4 kcal/mol)

{"isomer": "C=CCCO[SiH2]C1CC1", "relative_enthalpy_kcal_per_mol": 0.0}
{"isomer": "C#CCCO[SiH2]C(C)C", "relative_enthalpy_kcal_per_mol": 5.5}
{"isomer": "C#CCO[SiH2]C(C)(C)C", "relative_enthalpy_kcal_per_mol": 7.9}
{"isomer": "C=CCC[C@@H]([SiH3])CC=O", "relative_enthalpy_kcal_per_mol": 13.6}
{"isomer": "C#CCOC[Si](C)(C)C", "relative_enthalpy_kcal_per_mol": 19.0}
{"isomer": "O=CC[C@@H]([SiH3])CC1CC1", "relative_enthalpy_kcal_per_mol": 20.1}